**Electron affinities of radicals, calculated (gas phase, 298.15 K, from a machine-learned potential, ±0.7 kcal/mol)**

{"radical": "CP([CH]C(=O)Nc1ccccc1[N+](=O)[O-])c1cnsc1", "anion": "CP([CH-]C(=O)Nc1ccccc1[N+](=O)[O-])c1cnsc1", "electron_affinity_kcal_per_mol": 65.4}
{"radical": "CP(CC(=O)[N]c1ccccc1[N+](=O)[O-])c1cnsc1", "anion": "CP(CC(=O)[N-]c1ccccc1[N+](=O)[O-])c1cnsc1", "electron_affinity_kcal_per_mol": 80.7}
{"radical": "CP([CH]C(=O)c1cncnn1)OB(O)c1c[nH]nc1NO", "anion": "CP([CH-]C(=O)c1cncnn1)OB(O)c1c[nH]nc1NO", "electron_affinity_kcal_per_mol": 62.0}
{"radical": "CP(CC(=O)c1cncnn1)OB([O])c1c[nH]nc1NO", "anion": "CP(CC(=O)c1cncnn1)OB([O-])c1c[nH]nc1NO", "electron_affinity_kcal_per_mol": 91.1}
{"radical": "CP(CC(=O)c1cncnn1)OB(O)C1=C[N]N=C1NO", "anion": "CP(CC(=O)c1cncnn1)OB(O)c1c[n-]nc1NO", "electron_affinity_kcal_per_mol": 68.5}
{"radical": "CP(CC(=O)c1cncnn1)OB(O)c1c[nH]nc1[N]O", "anion": "CP(CC(=O)c1cncnn1)OB(O)c1c[nH]nc1[N-]O", "electron_affinity_kcal_per_mol": 41.1}
{"radical": "CP(CC(=O)c1cncnn1)OB(O)c1c[nH]nc1N[O]", "anion": "CP(CC(=O)c1cncnn1)OB(O)c1c[nH]nc1N[O-]", "electron_affinity_kcal_per_mol": 28.9}